Calculated vibrations (isolated molecules, harmonic):

CP(C)C[P@](C)c1ccc(OC(=O)c2conn2)cc1, C13H16N2O3P2

Vibrational wavenumbers, cm⁻¹: 15, 19, 26, 39, 44, 65, 71, 79, 120, 132, 162, 188, 189, 200, 211, 213, 221, 254, 275, 289, 311, 339, 362, 415, 424, 430, 477, 496, 530, 609, 640, 658, 670, 680, 693, 714, 726, 732, 749, 772, 774, 813, 830, 832, 840, 877, 888, 900, 901, 906, 939, 960, 967, 968, 985, 1012, 1036, 1088, 1113, 1124, 1140, 1149, 1172, 1192, 1239, 1303, 1316, 1321, 1328, 1330, 1333, 1353, 1419, 1424, 1466, 1467, 1469, 1473, 1474, 1476, 1481, 1531, 1607, 1626, 1642, 1798, 3007, 3022, 3024, 3030, 3070, 3111, 3111, 3118, 3126, 3131, 3133, 3177, 3183, 3210, 3212, 3291
Zero-point energy: 714.6 kJ/mol
Entropy at 298.15 K (vibrations below 60 cm^-1 counted as 60): 643.5 J/(mol K)
Rotational constants (GHz): 0.868, 0.087, 0.083

C1C[C@H]2CCNC[C@]23CCS[C@H]3CCN1, C12H22N2S

Vibrational wavenumbers, cm⁻¹: 92, 117, 132, 149, 176, 194, 225, 257, 295, 308, 323, 354, 370, 392, 436, 453, 467, 510, 525, 561, 599, 642, 709, 726, 754, 768, 807, 836, 840, 849, 860, 881, 906, 927, 949, 973, 993, 999, 1017, 1039, 1050, 1057, 1070, 1092, 1097, 1130, 1146, 1159, 1182, 1186, 1193, 1218, 1221, 1229, 1242, 1266, 1278, 1281, 1302, 1317, 1328, 1334, 1344, 1353, 1357, 1376, 1381, 1384, 1398, 1403, 1418, 1432, 1481, 1486, 1491, 1495, 1498, 1498, 1504, 1507, 1509, 1514, 1526, 2941, 2957, 3018, 3027, 3030, 3039, 3040, 3048, 3053, 3055, 3059, 3068, 3070, 3070, 3088, 3099, 3101, 3102, 3118, 3120, 3519, 3557
Zero-point energy: 887.2 kJ/mol
Entropy at 298.15 K (vibrations below 60 cm^-1 counted as 60): 465.7 J/(mol K)
Rotational constants (GHz): 0.638, 0.613, 0.374